Distorted molecules, calculated positions (pm) and forces (nN, ±0.014). Atoms in the order of the SMILES, hydrogens last

# COC(=O)CCC(=O)c1ccc(OC)cc1

Energy above the relaxed shape: 1145 zJ

Positions:
C1 -322.5 356.4 -272.2
O2 -250.1 373.4 -157.5
C3 -227.5 262.7 -81.9
O4 -291.7 151.9 -124.2
C5 -135.2 279.8 16.2
C6 -71.5 153.2 74.8
C7 34.8 112.4 -13.3
O8 42.5 173.9 -111.7
C9 75.1 -43.9 1.2
C10 51.9 -105.3 121.1
C11 110.0 -228.2 155.9
C12 221.9 -282.4 64.5
O13 293.9 -390.7 47.1
C14 251.8 -469.9 181.0
C15 241.5 -198.8 -62.5
C16 178.3 -83.6 -76.1
H17 -285.2 293.5 -343.6
H18 -337.4 458.2 -316.8
H19 -419.1 337.2 -239.0
H20 -197.7 341.1 117.3
H21 -54.6 364.0 17.3
H22 -22.9 151.5 180.1
H23 -164.2 82.8 93.7
H24 -18.5 -79.8 201.2
H25 92.6 -283.5 229.3
H26 303.7 -566.4 172.1
H27 282.3 -418.3 270.9
H28 134.6 -504.9 170.8
H29 316.7 -239.6 -131.7
H30 203.8 -17.6 -177.9

Forces:
C1 -3.162 5.807 -0.193
O2 4.099 -0.040 3.798
C3 -10.058 -6.990 -12.858
O4 5.656 7.737 4.956
C5 5.361 6.093 14.686
C6 -4.230 -0.361 6.546
C7 -4.335 -10.397 1.569
O8 4.219 3.449 -6.878
C9 -0.012 7.994 2.802
C10 -0.944 -3.673 3.040
C11 8.883 3.389 -13.949
C12 -4.792 9.268 -6.807
O13 -2.431 -4.464 8.970
C14 -1.858 -4.051 -4.869
C15 2.181 -5.869 5.236
C16 1.515 4.003 -8.964
H17 1.625 -3.023 -2.139
H18 1.198 -1.090 0.450
H19 -3.121 -2.096 -0.185
H20 1.774 -3.186 -4.293
H21 -2.603 -2.330 -2.156
H22 -1.798 1.775 -1.994
H23 3.567 0.862 -1.468
H24 -0.020 1.181 -1.353
H25 -3.207 -6.316 10.442
H26 0.241 0.906 0.136
H27 -0.396 0.702 -0.271
H28 4.611 2.574 0.607
H29 -0.672 0.689 0.537
H30 -1.290 -2.543 4.600

# CC(=O)N[C@H]1C=C[C@@H](Cl)C=C1

Energy above the relaxed shape: 1423 zJ

Positions:
C1 -167.0 209.1 -232.8
C2 -87.7 183.1 -116.1
O3 -28.4 291.9 -51.5
N4 -23.9 61.8 -100.5
C5 49.6 46.4 12.0
C6 -34.6 12.9 144.9
C7 7.7 -111.5 227.5
C8 93.4 -198.6 179.1
Cl9 20.9 -380.8 144.8
C10 187.1 -175.2 62.8
C11 162.7 -38.3 -9.6
H12 -278.7 206.6 -189.2
H13 -210.0 105.3 -268.8
H14 -150.2 270.6 -297.3
H15 -52.1 -21.7 -132.9
H16 108.5 152.1 31.6
H17 -95.0 77.8 158.3
H18 -94.9 -131.1 278.2
H19 147.4 -229.5 267.5
H20 273.6 -257.4 21.8
H21 219.8 -25.6 -98.8

Forces:
C1 -12.917 -17.456 12.084
C2 10.328 8.650 3.351
O3 -5.931 -8.482 -4.297
N4 -2.496 6.752 0.169
C5 4.657 4.349 9.697
C6 18.455 -18.814 -3.547
C7 -17.025 15.899 -3.298
C8 9.539 -10.132 -2.523
Cl9 -0.054 1.812 0.146
C10 -0.236 6.902 -5.348
C11 3.316 -13.191 3.405
H12 2.948 2.918 -0.874
H13 3.254 2.122 -1.002
H14 3.359 11.356 -10.959
H15 -3.055 -4.826 -3.410
H16 -3.007 -3.081 -0.496
H17 -12.915 12.377 4.348
H18 4.200 -0.797 0.502
H19 1.255 -1.157 0.072
H20 -4.364 4.249 2.566
H21 0.689 0.553 -0.588

# CSCCCCN=[N+]=[N-]

Energy above the relaxed shape: 230 zJ

Positions:
C1 38.3 -32.3 -260.7
S2 -86.8 86.5 -209.5
C3 -173.5 -10.7 -84.1
C4 -89.3 -51.2 36.2
C5 -35.5 67.2 115.3
C6 57.9 25.6 227.6
N7 177.7 -46.9 179.4
N8 242.3 14.0 94.1
N9 301.1 54.4 24.1
H10 -7.8 -126.9 -288.7
H11 113.1 -48.6 -183.5
H12 87.6 10.0 -347.9
H13 -256.8 52.5 -53.0
H14 -215.6 -99.0 -132.3
H15 -6.4 -114.0 3.3
H16 -150.7 -113.6 101.6
H17 -118.4 123.7 158.7
H18 16.4 135.8 47.9
H19 9.1 -44.2 295.2
H20 89.4 112.3 285.7

Forces:
C1 0.009 0.029 -0.028
S2 0.000 0.023 -0.004
C3 0.037 -0.052 0.008
C4 0.016 0.064 -0.051
C5 -0.079 -0.029 0.099
C6 0.472 -0.100 -0.292
N7 -1.158 -1.124 1.517
N8 -22.445 -15.151 26.566
N9 23.349 16.187 -27.853
H10 -0.002 -0.010 0.009
H11 -0.012 -0.025 -0.001
H12 -0.009 -0.005 0.008
H13 -0.029 0.021 0.004
H14 -0.004 0.004 -0.006
H15 -0.010 0.000 0.032
H16 -0.009 -0.020 0.016
H17 -0.014 0.023 -0.049
H18 -0.019 0.035 -0.032
H19 0.014 0.023 -0.013
H20 -0.107 0.109 0.073

# C[S@@](=O)/C=C/[C@H](C=O)[Si](C)(C)C

Energy above the relaxed shape: 158 zJ

Positions:
C1 -381.1 -79.4 31.7
S2 -292.2 -195.2 -73.6
O3 -286.1 -133.9 -208.5
C4 -133.9 -170.9 2.8
C5 -34.0 -127.3 -74.0
C6 106.8 -100.0 -33.2
C7 158.6 -167.1 89.0
O8 92.3 -200.4 184.9
Si9 124.9 90.0 -6.3
C10 12.2 139.3 133.2
C11 77.0 172.9 -165.9
C12 303.0 126.0 36.6
H13 -485.0 -80.5 -0.3
H14 -373.1 -111.6 135.4
H15 -337.7 19.4 17.7
H16 -124.4 -198.1 107.0
H17 -59.1 -105.2 -177.4
H18 175.2 -121.2 -115.9
H19 268.1 -181.6 90.2
H20 25.2 244.9 157.3
H21 -92.2 123.2 106.6
H22 33.3 81.1 222.9
H23 140.2 140.0 -248.4
H24 87.8 281.1 -157.0
H25 -26.6 151.6 -192.1
H26 370.9 88.0 -40.0
H27 330.9 81.0 132.0
H28 323.6 265.8 47.0

Forces:
C1 0.000 0.026 0.005
S2 -0.023 0.008 0.016
O3 0.004 -0.012 -0.020
C4 0.004 0.009 0.038
C5 0.021 0.046 -0.032
C6 0.056 -0.032 0.041
C7 -0.061 -0.015 0.062
O8 0.036 0.007 -0.059
Si9 -0.110 0.498 0.012
C10 0.027 -0.053 0.005
C11 0.027 -0.017 0.025
C12 0.724 5.767 0.369
H13 0.020 -0.011 0.005
H14 -0.003 -0.004 -0.012
H15 -0.006 -0.017 0.000
H16 -0.005 0.001 -0.012
H17 0.003 -0.004 -0.003
H18 0.008 -0.023 -0.026
H19 0.034 -0.006 0.000
H20 0.019 0.012 -0.014
H21 -0.019 -0.006 -0.010
H22 -0.004 -0.001 0.016
H23 0.016 -0.009 -0.025
H24 0.006 -0.011 0.024
H25 -0.041 -0.018 -0.015
H26 0.137 0.463 0.013
H27 0.130 0.466 0.099
H28 -1.000 -7.066 -0.503

# C=C(C)CC[C@@H](Cl)CF

Energy above the relaxed shape: 42 zJ

Positions:
C1 50.3 183.0 -161.9
C2 -42.2 128.4 -87.3
C3 -168.8 69.3 -146.2
C4 -27.6 121.8 64.0
C5 -19.9 -23.1 114.8
C6 95.2 -97.2 54.8
Cl7 255.1 -26.8 112.9
C8 95.8 -241.0 101.0
F9 -13.6 -305.9 57.2
H10 41.6 187.8 -267.9
H11 137.7 224.2 -120.9
H12 -174.7 85.6 -249.8
H13 -180.1 -34.4 -125.3
H14 -256.0 117.7 -101.7
H15 -115.9 171.5 111.7
H16 58.0 180.1 97.9
H17 -110.0 -75.4 96.1
H18 -7.7 -19.7 224.6
H19 96.0 -93.2 -53.7
H20 99.7 -253.6 211.6
H21 183.6 -295.6 61.1

Forces:
C1 0.482 0.311 -1.399
C2 -2.138 -1.136 1.907
C3 0.307 1.581 2.236
C4 -1.771 0.468 0.000
C5 1.447 2.660 1.386
C6 0.986 -0.674 1.032
Cl7 -1.213 -0.472 -0.623
C8 3.392 -1.106 1.347
F9 -2.303 -0.719 -0.988
H10 -0.231 -0.001 -1.056
H11 1.591 0.741 0.916
H12 0.119 0.181 -2.199
H13 0.124 -1.519 0.217
H14 -0.003 0.102 0.136
H15 0.805 -0.705 -0.648
H16 0.243 -0.331 -0.264
H17 -1.442 -0.931 -0.627
H18 0.023 -0.228 -0.616
H19 0.165 0.203 -0.005
H20 -0.078 0.853 -0.959
H21 -0.506 0.721 0.206

# COC(=O)CC(=C=O)P(C)C

Energy above the relaxed shape: 1566 zJ

Positions:
C1 256.9 -248.3 -183.3
O2 271.4 -142.6 -99.9
C3 136.3 -113.8 -52.3
O4 48.9 -159.7 -95.0
C5 148.5 18.3 53.9
C6 19.6 47.1 98.6
C7 -61.9 36.3 207.1
O8 -94.0 13.4 332.6
P9 -105.0 144.1 -40.3
C10 -254.9 30.4 -45.4
C11 -165.0 261.6 93.1
H12 378.4 -269.6 -191.1
H13 233.3 -334.2 -145.2
H14 206.8 -234.9 -258.2
H15 185.5 -26.0 144.9
H16 196.8 79.3 16.8
H17 -224.5 -77.6 -79.2
H18 -288.4 -10.5 61.0
H19 -318.1 67.9 -103.8
H20 -93.6 353.7 97.4
H21 -235.9 312.0 -7.7
H22 -228.6 248.8 158.2

Forces:
C1 18.829 -0.207 6.820
O2 -5.264 3.390 4.728
C3 21.772 14.121 9.034
O4 -18.725 -9.826 -7.751
C5 -11.127 -23.823 9.118
C6 -13.016 4.295 0.849
C7 5.367 -3.520 7.936
O8 1.120 2.745 -12.018
P9 0.916 -2.378 5.845
C10 10.072 -10.114 10.219
C11 8.561 8.398 -19.643
H12 -4.621 0.357 -2.192
H13 -3.360 -7.475 4.946
H14 -7.784 3.108 -13.801
H15 2.637 -0.264 -0.038
H16 13.412 17.251 -10.188
H17 -0.178 3.487 -0.409
H18 0.183 2.916 -3.084
H19 -9.135 4.621 -7.047
H20 -1.836 -3.087 0.946
H21 1.705 -1.053 4.590
H22 -9.527 -2.944 11.140

# C=CC/C=C(\C)[Si](C)(C)C

Energy above the relaxed shape: 44 zJ

Positions:
C1 204.1 -99.8 257.5
C2 195.8 33.3 286.5
C3 108.3 131.0 218.2
C4 9.3 72.8 120.7
C5 24.4 50.7 -11.2
C6 155.6 81.6 -83.4
Si7 -109.2 -27.8 -109.6
C8 -264.6 -55.6 -6.0
C9 -55.0 -190.7 -181.0
C10 -152.1 87.5 -253.2
H11 144.2 -140.5 176.1
H12 270.3 -168.1 307.7
H13 259.7 72.8 364.3
H14 175.7 200.0 161.5
H15 56.0 190.4 289.2
H16 -84.4 42.9 167.9
H17 141.6 165.7 -153.3
H18 239.3 106.7 -16.0
H19 185.4 -4.6 -143.6
H20 -340.9 -99.3 -64.5
H21 -304.0 38.4 37.3
H22 -244.7 -120.0 78.7
H23 -31.9 -262.5 -97.6
H24 33.0 -181.7 -241.2
H25 -136.1 -239.4 -235.6
H26 -62.7 99.0 -319.5
H27 -232.7 42.6 -314.6
H28 -185.0 179.7 -219.1

Forces:
C1 -0.737 2.395 -0.457
C2 0.795 -3.603 0.244
C3 1.212 0.574 -3.125
C4 -0.498 -0.407 0.339
C5 1.815 0.404 0.884
C6 -0.277 0.478 0.199
Si7 -1.870 0.384 -0.744
C8 1.518 1.884 1.181
C9 -0.508 -1.621 2.274
C10 1.453 -3.717 -1.839
H11 0.123 0.101 0.414
H12 0.227 0.192 0.310
H13 -0.007 0.073 0.167
H14 -0.744 -0.379 0.794
H15 -0.651 0.890 1.117
H16 0.076 0.041 -0.256
H17 0.112 -0.406 0.317
H18 -0.711 -0.259 -0.392
H19 0.111 0.079 0.046
H20 -1.399 -0.835 -1.098
H21 0.335 -0.543 -0.557
H22 0.115 -0.500 0.262
H23 -0.069 1.046 -1.004
H24 0.703 -0.060 -0.834
H25 0.184 0.329 -0.379
H26 -1.151 0.130 0.784
H27 0.652 0.329 0.434
H28 -0.811 3.000 0.915